# Electron affinities of radicals (calculated, isolated molecules, 298.15 K, ±1.8 kJ/mol)

| radical | anion | electron affinity (kJ/mol) |
| --- | --- | --- |
| [NH]C(=O)C1C2CC21 | [NH-]C(=O)C1C2CC21 | 283.5 |
| NC(=O)[C]1C2CC12 | NC(=O)[C-]1C2CC12 | 115.9 |
| [NH]C1C2CC12 | [NH-]C1C2CC12 | 98.5 |